# Calculated proton affinities (gas phase, 298.15 K, machine-learned potential, ±0.03 eV)

## O=C(c1ccnnn1)C1COCN1

ion formed,atom,proton affinity (eV)
O=C(c1ccnnn1)C1COC[NH2+]1,N,9.439
O=C(c1ccnn[nH+]1)C1COCN1,N,9.233
O=C(c1ccn[nH+]n1)C1COCN1,N,8.997
O=C(c1cc[nH+]nn1)C1COCN1,N,8.871

## O=C(c1cnccc1F)N1CCC(B(O)OC(F)(F)F)CC1

ion formed,atom,proton affinity (eV)
O=C(c1c[nH+]ccc1F)N1CCC(B(O)OC(F)(F)F)CC1,N,9.610
OB(OC(F)(F)F)C1CCN(C(=[OH+])c2cnccc2F)CC1,O,9.339
O=C(c1cnccc1F)N1CCC(B([OH2+])OC(F)(F)F)CC1,O,7.358
O=C(c1cnccc1F)N1CCC(B(O)[OH+]C(F)(F)F)CC1,O,7.202

## O=C(c1cnnnc1)C(c1ccccc1)c1cnccn1

ion formed,atom,proton affinity (eV)
O=C(c1cnnnc1)C(c1ccccc1)c1cncc[nH+]1,N,9.411
O=C(c1cn[nH+]nc1)C(c1ccccc1)c1cnccn1,N,9.410
O=C(c1cnn[nH+]c1)C(c1ccccc1)c1cnccn1,N,9.307
O=C(c1cnnnc1)C(c1ccccc1)c1c[nH+]ccn1,N,9.266

## O=C(c1cnno1)C1CCCC2CCCCC21

ion formed,atom,proton affinity (eV)
[OH+]=C(c1cnno1)C1CCCC2CCCCC21,O,8.425
O=C(c1c[nH+]no1)C1CCCC2CCCCC21,N,8.401
O=C(c1cn[nH+]o1)C1CCCC2CCCCC21,N,8.091

## O=C(c1cnon1)C(B(O)O)c1nnnn1C#CCCO

ion formed,atom,proton affinity (eV)
O=C(c1cnon1)C(B(O)O)c1[nH+]nnn1C#CCCO,N,9.014
O=C(c1cnon1)C(B(O)O)c1n[nH+]nn1C#CCCO,N,8.991
O=C(c1cnon1)C(B(O)O)c1nn[nH+]n1C#CCCO,N,8.479
O=C(c1cno[nH+]1)C(B(O)O)c1nnnn1C#CCCO,N,8.432
OCCC#Cn1nnnc1C(B(O)O)C(=[OH+])c1cnon1,O,8.145
O=C(c1c[nH+]on1)C(B(O)O)c1nnnn1C#CCCO,N,7.938
O=C(c1cnon1)C(B(O)O)c1nnnn1C#CCC[OH2+],O,7.657

## O=C(c1nc(B(O)O)no1)N(c1cnsc1)C(F)(F)F

ion formed,atom,proton affinity (eV)
O=C(c1nc(B(O)O)no1)N(c1c[nH+]sc1)C(F)(F)F,N,8.665
O=C(c1nc(B(O)O)[nH+]o1)N(c1cnsc1)C(F)(F)F,N,8.470
O=C(c1[nH+]c(B(O)O)no1)N(c1cnsc1)C(F)(F)F,N,8.416
OB(O)c1noc(C(=[OH+])N(c2cnsc2)C(F)(F)F)n1,O,8.277
O=C(c1nc(B(O)[OH2+])no1)N(c1cnsc1)C(F)(F)F,O,7.543